Computed isomers (isolated molecules, 298.15 K):

**C13H20N2O5S3 (±0.014 eV)**

{"isomer": "CS(=O)(=O)[C@H]1NCC[C@]2(S(=O)(=O)c3ccon3)[C@@H](S)CCC[C@@H]12", "delta_h_relative_to_the_lowest_isomer_listed_ev": 0.363}
{"isomer": "CS(=O)(=O)[C@H]1NCC[C@]2(S(=O)(=O)c3ccon3)[C@@H](S)CCC[C@H]12", "delta_h_relative_to_the_lowest_isomer_listed_ev": 0.000}
{"isomer": "CS(=O)(=O)[C@H]1NCC[C@@]2(S(=O)(=O)c3ccon3)[C@H]1CCC[C@H]2S", "delta_h_relative_to_the_lowest_isomer_listed_ev": 0.446}
{"isomer": "CS(=O)(=O)[C@H]1NCC[C@]2(S(=O)(=O)c3ccon3)[C@H]1CCC[C@H]2S", "delta_h_relative_to_the_lowest_isomer_listed_ev": 0.007}

**C8H12N2O2 (±0.01 eV)**

{"isomer": "C=CC/C=N/C(=O)CNC(C)=O", "delta_h_relative_to_the_lowest_isomer_listed_ev": 0.004}
{"isomer": "C=CC/C=N\\C(=O)CNC(C)=O", "delta_h_relative_to_the_lowest_isomer_listed_ev": 0.000}

**C13H13FO2 (±0.011 eV)**

{"isomer": "O=C(/C=C/[C@H](O)C1CC1)c1ccc(F)cc1", "delta_h_relative_to_the_lowest_isomer_listed_ev": 0.000}
{"isomer": "O=C(/C=C\\[C@H](O)C1CC1)c1ccc(F)cc1", "delta_h_relative_to_the_lowest_isomer_listed_ev": 0.029}

**C9H14ClFO (±0.01 eV)**

{"isomer": "C=C[C@H]1C[C@](F)(Cl)CC[C@@H]1OC", "delta_h_relative_to_the_lowest_isomer_listed_ev": 0.050}
{"isomer": "C=C[C@H]1C[C@@](F)(Cl)CC[C@@H]1OC", "delta_h_relative_to_the_lowest_isomer_listed_ev": 0.052}
{"isomer": "C=C[C@H]1C[C@](F)(Cl)CC[C@H]1OC", "delta_h_relative_to_the_lowest_isomer_listed_ev": 0.000}
{"isomer": "C=C[C@H]1C[C@@](F)(Cl)CC[C@H]1OC", "delta_h_relative_to_the_lowest_isomer_listed_ev": 0.002}

**C2H5ClSi (±0.006 eV)**

{"isomer": "[SiH3]/C=C/Cl", "delta_h_relative_to_the_lowest_isomer_listed_ev": 0.000}
{"isomer": "[SiH3]/C=C\\Cl", "delta_h_relative_to_the_lowest_isomer_listed_ev": 0.028}

**C10H6N8 (±0.012 eV)**

{"isomer": "C(=N\\c1nnnc2ncnnc12)/c1ccccn1", "delta_h_relative_to_the_lowest_isomer_listed_ev": 0.000}
{"isomer": "C(=N/c1nnnc2ncnnc12)/c1ccccn1", "delta_h_relative_to_the_lowest_isomer_listed_ev": 0.072}

**C12H17N3OS (±0.012 eV)**

{"isomer": "Nc1nc(C(=O)N[C@H]2CC[C@@H]3CC[C@@H]3C2)cs1", "delta_h_relative_to_the_lowest_isomer_listed_ev": 0.007}
{"isomer": "Nc1nc(C(=O)N[C@H]2CC[C@H]3CC[C@H]3C2)cs1", "delta_h_relative_to_the_lowest_isomer_listed_ev": 0.000}
{"isomer": "Nc1nc(C(=O)N[C@H]2CC[C@@H]3CC[C@H]3C2)cs1", "delta_h_relative_to_the_lowest_isomer_listed_ev": 0.210}
{"isomer": "Nc1nc(C(=O)N[C@H]2CC[C@H]3CC[C@@H]3C2)cs1", "delta_h_relative_to_the_lowest_isomer_listed_ev": 0.240}

**C13H21N7O3S (±0.015 eV)**

{"isomer": "CNc1nnc2c(n1)[C@H](NC(=O)N[C@]1(O)OCC[C@@H](N(C)C)S1)C2", "delta_h_relative_to_the_lowest_isomer_listed_ev": 0.043}
{"isomer": "CNc1nnc2c(n1)[C@H](NC(=O)N[C@@]1(O)OCC[C@H](N(C)C)S1)C2", "delta_h_relative_to_the_lowest_isomer_listed_ev": 0.030}
{"isomer": "CNc1nnc2c(n1)[C@H](NC(=O)N[C@@]1(O)OCC[C@@H](N(C)C)S1)C2", "delta_h_relative_to_the_lowest_isomer_listed_ev": 0.000}